Reaction enthalpies from bond strengths, calculated (gas phase, 298.15 K, bond dissociation enthalpies in kJ/mol, machine-learned potential, ±1.8 kJ/mol)

N#CC1CCN1 + methane, C -> acetonitrile, CC#N + C1CNC1: ΔH 13.3 kJ/mol
  broken: C-C in N#CC1CCN1 484.2, C-H in methane, C 438.0
  formed: C-C in acetonitrile, CC#N 511.7, C-H in C1CNC1 397.2